# Conformers (computed, gas phase, atoms numbered as in the SMILES, hydrogens last, ±0.1 kcal/mol)

## CP(C)c1nc(O[C@@H]2CCS[C@@H]3O[C@H]23)nnc1S

conformer,shape,relative energy (kcal/mol)
1,C1-P2-C4-N5 103°; N5-C6-O7-C8 179°; C6-O7-C8-C9 -161°; N16-C17-S18-H32 -5°,0.00
2,C1-P2-C4-N5 -105°; N5-C6-O7-C8 179°; C6-O7-C8-C9 -80°; N16-C17-S18-H32 4°,0.07
3,C1-P2-C4-N5 3°; N5-C6-O7-C8 -179°; C6-O7-C8-C9 -82°; N16-C17-S18-H32 -4°,0.10
4,C1-P2-C4-N5 105°; N5-C6-O7-C8 -173°; C6-O7-C8-C9 -174°; N16-C17-S18-H32 -4°,0.24
5,C1-P2-C4-N5 105°; N5-C6-O7-C8 -2°; C6-O7-C8-C9 -159°; N16-C17-S18-H32 -3°,1.91

## CP(C)c1nc(O[C@@H]2CCS[C@H]3O[C@H]32)nnc1S

conformer,shape,relative energy (kcal/mol)
1,C1-P2-C4-N5 -105°; N5-C6-O7-C8 177°; C6-O7-C8-C9 -157°; N16-C17-S18-H32 4°,0.00
2,C1-P2-C4-N5 3°; N5-C6-O7-C8 -179°; C6-O7-C8-C9 -81°; N16-C17-S18-H32 -4°,0.58
3,C1-P2-C4-N5 109°; N5-C6-O7-C8 -2°; C6-O7-C8-C9 -164°; N16-C17-S18-H32 -2°,1.02
4,C1-P2-C4-N5 -47°; N5-C6-O7-C8 -179°; C6-O7-C8-C9 -82°; N16-C17-S18-H32 179°,1.73